Distorted molecules, calculated positions (Å), displacements from the relaxed shape (Å), forces (eV/Å, ±0.009) and work on the way back, half of force times distance (eV). Atoms in the order of the SMILES, hydrogens last

CC(=O)O[C@@H]1CC[C@H]([S@](C)=O)C1=O

{"atoms": ["C", "C", "O", "O", "C", "C", "C", "C", "S", "C", "O", "C", "O", "H", "H", "H", "H", "H", "H", "H", "H", "H", "H", "H", "H"],
 "positions": [[1.278, -1.571, 3.051], [0.699, -0.918, 1.862], [0.885, -1.256, 0.685], [-0.118, 0.114, 2.206], [-0.785, 0.803, 1.114], [-1.919, 0.069, 0.45], [-1.977, 0.78, -0.937], [-0.482, 0.969, -1.319], [0.029, -0.574, -2.224], [1.754, -0.19, -2.397], [-0.592, -0.41, -3.563], [0.191, 1.18, -0.042], [1.322, 1.639, 0.127], [0.518, -1.91, 3.729], [1.919, -0.863, 3.567], [1.88, -2.4, 2.708], [-1.074, 1.733, 1.53], [-1.646, -0.96, 0.271], [-2.837, 0.169, 1.001], [-2.477, 0.214, -1.683], [-2.472, 1.775, -0.846], [-0.29, 1.748, -2.057], [2.219, -0.109, -1.363], [2.179, -0.961, -2.979], [1.883, 0.762, -2.842]],
 "displacements": [[-0.003, -0.007, 0.016], [0.023, -0.015, 0.025], [0.015, -0.039, -0.003], [0.009, -0.002, 0.014], [-0.036, -0.007, 0.0], [-0.019, -0.022, 0.025], [-0.012, -0.008, 0.003], [0.014, 0.008, 0.015], [0.018, -0.002, -0.001], [0.001, -0.014, -0.028], [-0.013, -0.003, 0.011], [-0.026, -0.008, -0.025], [0.013, -0.033, -0.016], [0.023, -0.033, 0.01], [0.009, -0.016, 0.008], [0.011, 0.016, -0.01], [0.021, -0.012, -0.028], [-0.001, 0.0, -0.021], [-0.009, 0.01, 0.016], [0.046, -0.01, 0.001], [-0.036, 0.007, 0.001], [0.001, -0.006, -0.006], [0.015, 0.045, 0.017], [-0.008, 0.007, -0.005], [0.03, -0.021, 0.03]],
 "forces": [[0.745, -0.05, -0.127], [-0.708, 0.233, -2.353], [-0.306, 0.628, 2.145], [0.043, -0.167, -0.568], [1.715, -1.016, -0.308], [0.224, 0.677, -0.953], [0.569, 0.947, 0.791], [-1.129, -0.288, -0.932], [-0.37, -0.044, -0.03], [0.272, 0.479, 2.526], [0.067, 0.015, 0.114], [2.147, 0.559, 1.57], [-1.697, -0.578, -0.138], [-0.384, -0.069, 0.257], [-0.016, 0.081, 0.116], [0.082, -0.204, 0.046], [-0.513, 0.854, 0.576], [-0.053, -0.327, 0.222], [-0.372, -0.211, 0.151], [-0.601, -0.46, -0.59], [0.343, -0.667, -0.1], [0.022, 0.014, 0.096], [-0.56, -0.456, -1.236], [0.522, -0.831, -0.546], [-0.043, 0.882, -0.728]],
 "work": [[0.002], [0.039], [0.018], [0.004], [0.027], [0.021], [0.006], [0.016], [0.003], [0.039], [0.0], [0.05], [0.0], [0.002], [0.0], [0.001], [0.019], [0.002], [-0.002], [0.012], [0.009], [0.0], [0.025], [0.004], [0.021]]}

Sum of the work: 0.318 eV. Energy above the relaxed shape: 0.319 eV

[SiH3][C@@H]1C[C@@H]1/C=C/Br

{"atoms": ["Si", "C", "C", "C", "C", "C", "Br", "H", "H", "H", "H", "H", "H", "H", "H", "H"],
 "positions": [[1.467, -1.054, 1.113], [0.425, 0.448, 1.15], [-1.11, 0.302, 1.259], [-0.499, 0.812, -0.019], [-0.553, 0.007, -1.184], [-0.585, 0.567, -2.446], [-0.68, -0.486, -4.018], [0.757, -2.225, 0.622], [1.961, -1.377, 2.519], [2.698, -0.84, 0.245], [0.832, 1.262, 1.678], [-1.519, -0.732, 1.192], [-1.619, 0.946, 1.905], [-0.566, 1.868, -0.159], [-0.523, -1.085, -1.147], [-0.619, 1.675, -2.622]],
 "displacements": [[-0.052, 0.02, 0.0], [0.01, 0.033, -0.002], [-0.025, 0.023, 0.001], [-0.012, -0.006, -0.011], [-0.02, -0.002, 0.055], [0.014, 0.015, 0.004], [-0.016, -0.002, 0.004], [-0.014, 0.015, 0.023], [-0.019, -0.001, 0.036], [0.0, 0.004, -0.01], [0.006, -0.003, -0.006], [-0.016, -0.015, -0.024], [-0.003, -0.021, 0.007], [0.015, -0.016, 0.005], [-0.005, -0.015, -0.008], [0.005, 0.06, 0.015]],
 "forces": [[1.553, -0.167, 0.514], [-1.505, -1.14, -0.553], [1.085, -1.786, -0.94], [0.125, 0.734, 2.135], [0.107, -0.196, -4.174], [-0.172, 0.192, 1.717], [0.053, 0.214, 0.295], [-0.29, -0.235, -0.167], [-0.277, 0.194, -0.68], [-0.592, -0.107, 0.383], [0.334, 0.99, 0.462], [0.382, 0.938, 0.195], [-0.658, 0.892, 0.67], [-0.138, 0.463, -0.276], [-0.079, 0.343, 0.271], [0.073, -1.331, 0.149]],
 "work": [[0.042], [0.026], [0.035], [0.015], [0.116], [-0.004], [0.0], [0.002], [0.01], [0.002], [0.002], [0.012], [0.006], [0.005], [0.003], [0.039]]}

Sum of the work: 0.310 eV. Energy above the relaxed shape: 0.312 eV